Calculated bond lengths and angles (isolated molecules, atoms numbered as in the SMILES, hydrogens last)

**O=C(O)[C@H](NCc1ccccc1)[C@H]1CO1**

bond,length (Å)
O1=C2,1.202
C2-O3,1.346
C2-C4,1.513
C4-N5,1.444
N5-C6,1.464
C6-C7,1.510
C7:C8,1.396
C8:C9,1.388
C9:C10,1.393
C10:C11,1.389
C11:C12,1.393
C4-C13,1.520
C13-C14,1.459
C14-O15,1.436
C12:C7,1.393
O15-C13,1.422
O3-H16,0.966
C4-H17,1.101
N5-H18,1.012
C6-H19,1.088
C6-H20,1.090
C8-H21,1.083
C9-H22,1.081
C10-H23,1.081
C11-H24,1.081
C12-H25,1.083
C13-H26,1.083
C14-H27,1.082
C14-H28,1.081

angle,value (degrees)
O1-C2-O3,123.0
O1-C2-C4,125.2
O3-C2-C4,111.8
C2-C4-N5,109.5
C2-C4-C13,110.0
N5-C4-C13,112.2
C4-N5-C6,114.4
N5-C6-C7,114.3
C6-C7-C8,120.2
C6-C7-C12,121.0
C8-C7-C12,118.7
C7-C8-C9,120.8
C8-C9-C10,120.0
C9-C10-C11,119.7

**CCO[C@]1(S)[C@H](N(C)[C@H]2CCSC2)N[C@H]1N**

bond,length (Å)
C1-C2,1.508
C2-O3,1.424
O3-C4,1.383
C4-S5,1.828
C4-C6,1.562
C6-N7,1.442
N7-C8,1.456
N7-C9,1.463
C9-C10,1.532
C10-C11,1.519
C11-S12,1.831
S12-C13,1.820
C6-N14,1.482
N14-C15,1.497
C15-N16,1.425
C15-C4,1.547
C13-C9,1.526
C1-H17,1.088
C1-H18,1.089
C1-H19,1.088
C2-H20,1.094
C2-H21,1.093
S5-H22,1.339
C6-H23,1.100
C8-H24,1.085
C8-H25,1.099
C8-H26,1.088
C9-H27,1.090
C10-H28,1.091
C10-H29,1.091
C11-H30,1.087
C11-H31,1.089
C13-H32,1.089
C13-H33,1.087
N14-H34,1.014
C15-H35,1.090
N16-H36,1.012
N16-H37,1.010

angle,value (degrees)
C1-C2-O3,107.3
C2-O3-C4,114.6
O3-C4-S5,114.1
O3-C4-C6,116.1
O3-C4-C15,118.1
S5-C4-C6,106.8
S5-C4-C15,112.3
C6-C4-C15,85.8
C4-C6-N7,113.4
C4-C6-N14,90.0
N7-C6-N14,111.0
C6-N7-C8,111.5
C6-N7-C9,111.0
C8-N7-C9,113.9